# Tautomeric equilibria (computed, isolated molecules, 298.15 K, ±0.5 kcal/mol)

tautomer A: tautomer B; ΔH (A to B) (kcal/mol); ΔG (A to B) (kcal/mol)
CC(O)=NC1COC(S(C)(=O)=O)C1: CC(=O)NC1COC(S(C)(=O)=O)C1; -14.8; -14.2
C=C(O)NC1COC(S(C)(=O)=O)C1: CC(=O)NC1COC(S(C)(=O)=O)C1; -26.0; -26.9
CC(O)=NC1COC(S)C1: CC(=O)NC1COC(S)C1; -13.6; -14.1
C=C(O)NC1COC(S)C1: CC(=O)NC1COC(S)C1; -24.2; -25.4
C=C(O)C1COC(OC(C)=O)C1: CC(=O)OC1CC(C(C)=O)CO1; -11.7; -11.4
C=C(O)OC1CC(=C(C)O)CO1: CC(=O)OC1CC(C(C)=O)CO1; -34.8; -35.1
C=C(O)OC1CC(C(C)=O)CO1: CC(=O)OC1CC(C(C)=O)CO1; -25.1; -25.0
C=C(O)OC1CC(C(=C)O)CO1: CC(=O)OC1CC(C(C)=O)CO1; -35.5; -36.7